Enthalpies of isomers, calculated (isolated molecules, 298.15 K)

**C8H17P (±0.008 eV)**

isomer: ΔH relative to the lowest isomer listed (eV)
CC(C)/C=C/CP(C)C: 0.000
CC(C)/C=C\CP(C)C: 0.039

**C12H20F3N3O3S (±0.04 eV)**

CS[C@@]1(CO)N[C@@H](C[C@@H]2OCC[C@H]2C(F)(F)F)N[C@H]1C(N)=O: 0.000
C[C@@]1(C(N)=O)SCC[C@@H]2NCN[C@@H](O)[C@]21[C@@H](CO)C(F)(F)F: 0.450